A distorted molecule, computed positions (Å) and forces (eV/Å, ±0.009). Atoms in the order of the SMILES, hydrogens last

# CN(CF)C(=O)CC(N)=O

Energy above the relaxed shape: 11.847 eV

atom,x (Å),y (Å),z (Å),Fx (eV/Å),Fy (eV/Å),Fz (eV/Å)
C1,1.039,1.392,-1.557,-2.664,-1.189,-6.269
N2,0.755,0.430,-0.659,-3.854,-0.864,4.883
C3,1.844,-0.482,-0.317,-2.009,4.003,-2.022
F4,2.699,0.091,0.559,1.471,0.284,-0.545
C5,-0.455,0.758,0.233,4.578,2.513,-1.204
O6,-1.208,1.749,0.100,1.383,-2.471,-1.243
C7,-0.479,0.098,1.506,26.155,-21.144,-13.249
C8,-1.342,-1.339,1.119,3.627,7.094,1.369
N9,-2.424,-0.820,0.728,-2.360,-17.698,-0.913
O10,-0.747,-2.321,1.185,0.847,-5.408,-0.088
H11,0.166,2.075,-1.706,1.151,-0.309,0.223
H12,1.954,1.796,-1.425,2.753,2.016,0.535
H13,1.129,0.711,-2.544,0.024,2.176,0.979
H14,2.097,-0.925,-1.269,1.766,0.536,-0.206
H15,1.391,-1.179,0.158,-2.611,-4.985,3.383
H16,0.600,-0.378,2.177,-3.597,2.117,-2.344
H17,-1.038,0.467,1.830,-24.634,17.370,17.179
H18,-3.239,-1.933,0.230,2.378,3.933,1.557
H19,-2.751,-0.059,0.578,-4.405,12.025,-2.026